Computed heats of reaction (gas phase, 298.15 K, ±0.5 to 1.1 kcal/mol)

reaction	type	heat of reaction (kcal/mol)	Gibbs energy of reaction (kcal/mol)	log10 K
CCc1cccnc1S + methane, C → ethane, CC + Cc1cccnc1S	exchange of groups with methane	2.2	1.2	-0.9
CCc1cccnc1S + nitric acid, O[N+](=O)[O-] → CCc1cc([N+](=O)[O-])cnc1S + water, O	nitration of the aromatic ring with nitric acid	-29.1	-27.6	20.2
CCc1cccnc1S + chlorine, ClCl → CCc1c(Cl)ccnc1S + hydrogen chloride, Cl	chlorination of the aromatic ring	-29.5	-28.8	21.1
CCc1cccnc1S + chlorine, ClCl → CC(Cl)c1cccnc1S + hydrogen chloride, Cl	chlorination of a saturated carbon	-29.1	-28.3	20.8
C=COCC(=C)Cc1ccccc1 + hydrogen, [H][H] → C=COCC(C)Cc1ccccc1	hydrogenation of the C=C bond	-30.0	-21.2	15.5
C=COCC(=C)Cc1ccccc1 + hydrogen, [H][H] → C=C(COCC)Cc1ccccc1	hydrogenation of the C=C bond	-27.0	-18.8	13.8
C=COCC(=C)Cc1ccccc1 + chlorine, ClCl → C=COCC(=C)Cc1ccc(Cl)cc1 + hydrogen chloride, Cl	chlorination of the aromatic ring	-29.5	-29.0	21.2
C=COCC(=C)Cc1ccccc1 + methane, C → C=CCOC=C + ethylbenzene, CCc1ccccc1	exchange of groups with methane	7.2	4.3	-3.2
C#CC1CC(=O)N(C=O)C1 + chlorine, ClCl → C#CC1CC(=O)N(C=O)C1Cl + hydrogen chloride, Cl	chlorination of a saturated carbon	-29.5	-28.7	21.1
C#CC1CC(=O)N(C=O)C1 + methane, C → acetylene, C#C + CC1CC(=O)N(C=O)C1	exchange of groups with methane	4.9	5.1	-3.7
C#CC1CC(=O)N(C=O)C1 + chlorine, ClCl → C#CC1(Cl)CC(=O)N(C=O)C1 + hydrogen chloride, Cl	chlorination of a saturated carbon	-26.7	-26.0	19.0
C#CC1CC(=O)N(C=O)C1 + hydrogen, [H][H] → C=CC1CC(=O)N(C=O)C1	hydrogenation of the C#C bond to C=C	-40.9	-31.9	23.4
N#CC(CC1CO1)B(O)O + methane, C → ethyloxirane, CCC1CO1 + N#CCB(O)O	exchange of groups with methane	2.1	-0.6	0.4
N#CC(CC1CO1)B(O)O + water, O → NC(=O)C(CC1CO1)B(O)O	addition of water to the C≡N bond	-20.6	-8.6	6.3
N#CC(CC1CO1)B(O)O + methane, C → acetonitrile, CC#N + OB(O)CCC1CO1	exchange of groups with methane	1.4	0.5	-0.4
N#CC(CC1CO1)B(O)O + chlorine, ClCl → N#CC(CC1OC1Cl)B(O)O + hydrogen chloride, Cl	chlorination of a saturated carbon	-30.1	-29.6	21.7
O=[N+]([O-])CCC(Cl)OC(F)(F)F + chlorine, ClCl → O=[N+]([O-])CCC(Cl)(Cl)OC(F)(F)F + hydrogen chloride, Cl	chlorination of a saturated carbon	-21.5	-20.5	15.0
O=[N+]([O-])CCC(Cl)OC(F)(F)F + methane, C → CC(Cl)OC(F)(F)F + CC[N+](=O)[O-]	exchange of groups with methane	1.2	-1.7	1.3
O=[N+]([O-])CCC(Cl)OC(F)(F)F + water, O → O=[N+]([O-])CCC(O)OC(F)(F)F + hydrogen chloride, Cl	exchange of chlorine for hydroxyl	-2.7	-2.3	1.7
O=[N+]([O-])CCC(Cl)OC(F)(F)F + methane, C → CCC(Cl)OC(F)(F)F + nitromethane, C[N+](=O)[O-]	exchange of groups with methane	2.9	-0.4	0.3
O=C(O)CCCCCC(F)(F)F + methane, C → CCCC(=O)O + CCCC(F)(F)F	exchange of groups with methane	2.8	0.1	-0.1
O=C(O)CCCCCC(F)(F)F + methanol, CO → COC(=O)CCCCCC(F)(F)F + water, O	esterification with methanol	-4.4	-3.6	2.6
O=C(O)CCCCCC(F)(F)F + chlorine, ClCl → O=C(O)CCCC(Cl)CC(F)(F)F + hydrogen chloride, Cl	chlorination of a saturated carbon	-27.9	-26.6	19.5
O=C(O)CCCCCC(F)(F)F + chlorine, ClCl → O=C(O)C(Cl)CCCCC(F)(F)F + hydrogen chloride, Cl	chlorination of a saturated carbon	-25.5	-24.9	18.2
COC(=O)c1ccc(C(C)C)nc1 + chlorine, ClCl → CC(C)c1ccc(C(=O)OCCl)cn1 + hydrogen chloride, Cl	chlorination of a saturated carbon	-28.0	-27.0	19.8
COC(=O)c1ccc(C(C)C)nc1 + methane, C → methyl formate, COC=O + Cc1ccc(C(C)C)nc1	exchange of groups with methane	9.6	6.8	-5.0
COC(=O)c1ccc(C(C)C)nc1 + chlorine, ClCl → COC(=O)c1cnc(C(C)C)c(Cl)c1 + hydrogen chloride, Cl	chlorination of the aromatic ring	-27.7	-27.0	19.8
COC(=O)c1ccc(C(C)C)nc1 + nitric acid, O[N+](=O)[O-] → COC(=O)c1cnc(C(C)C)cc1[N+](=O)[O-] + water, O	nitration of the aromatic ring with nitric acid	-22.1	-20.7	15.2
O=CCNCC=O + hydrogen, [H][H] → O=CCNCCO	hydrogenation of the C=O bond	-19.0	-9.2	6.8
O=CCNCC=O + methanol, CO → COC(O)CNCC=O	addition of methanol to the carbonyl group	-14.9	-1.8	1.4
O=CCNCC=O + hydrogen peroxide, OO → O=CCNCC(=O)O + water, O	oxidation of the C(=O)-H group with hydrogen peroxide	-88.9	-86.9	63.7
O=CCNCC=O + methylamine, CN → CN=CCNCC=O + water, O	imine formation with methylamine	-5.9	-4.2	3.0
O=C(NCCl)c1cccc(Cc2ccccc2)c1 + methane, C → Cc1cccc(C(=O)NCCl)c1 + toluene, Cc1ccccc1	exchange of groups with methane	3.1	-1.1	0.8
O=C(NCCl)c1cccc(Cc2ccccc2)c1 + chlorine, ClCl → O=C(NCCl)c1cccc(Cc2ccccc2Cl)c1 + hydrogen chloride, Cl	chlorination of the aromatic ring	-30.1	-29.0	21.2
O=C(NCCl)c1cccc(Cc2ccccc2)c1 + nitric acid, O[N+](=O)[O-] → O=C(NCCl)c1ccc([N+](=O)[O-])c(Cc2ccccc2)c1 + water, O	nitration of the aromatic ring with nitric acid	-26.7	-24.9	18.2
O=C(NCCl)c1cccc(Cc2ccccc2)c1 + chlorine, ClCl → O=C(NCCl)c1cc(Cl)cc(Cc2ccccc2)c1 + hydrogen chloride, Cl	chlorination of the aromatic ring	-28.9	-28.3	20.7
CN(C)C1CCCCO1 + chlorine, ClCl → CN(C)C1(Cl)CCCCO1 + hydrogen chloride, Cl	chlorination of a saturated carbon	-37.6	-36.9	27.1
CN(C)C1CCCCO1 + chlorine, ClCl → CN(C)C1CCCC(Cl)O1 + hydrogen chloride, Cl	chlorination of a saturated carbon	-34.7	-34.1	25.0
COC(=O)C1CCN(C(C)=O)C1 + methane, C → ethane, CC + COC(=O)C1CCN(C=O)C1	exchange of groups with methane	8.7	8.0	-5.8
COC(=O)C1CCN(C(C)=O)C1 + chlorine, ClCl → COC(=O)C1CC(Cl)N(C(C)=O)C1 + hydrogen chloride, Cl	chlorination of a saturated carbon	-33.1	-32.6	23.9
COC(=O)C1CCN(C(C)=O)C1 + water, O → CC(=O)N1CCC(C(=O)O)C1 + methanol, CO	hydrolysis of the C(=O)-O bond	5.2	3.9	-2.9
COC(=O)C1CCN(C(C)=O)C1 + chlorine, ClCl → COC(=O)C1(Cl)CCN(C(C)=O)C1 + hydrogen chloride, Cl	chlorination of a saturated carbon	-27.6	-27.0	19.8